**Bond lengths and angles (computed, isolated molecules, atoms numbered as in the SMILES, hydrogens last)**

NS(=O)(=O)c1ncncc1S[C@@H]1CO[C@H]2CCOCC[C@H]21:

bond: length (Å)
- N1-S2: 1.620
- S2=O3: 1.422
- S2=O4: 1.426
- S2-C5: 1.800
- C5:N6: 1.327
- N6:C7: 1.335
- C7:N8: 1.329
- N8:C9: 1.334
- C9:C10: 1.394
- C10-S11: 1.767
- S11-C12: 1.810
- C12-C13: 1.519
- C13-O14: 1.412
- O14-C15: 1.434
- C15-C16: 1.514
- C16-C17: 1.534
- C17-O18: 1.416
- O18-C19: 1.416
- C19-C20: 1.527
- C20-C21: 1.521
- C10:C5: 1.397
- C21-C12: 1.533
- C21-C15: 1.558

angle: value (degrees)
- N1-S2-O3: 107.2
- N1-S2-O4: 106.8
- N1-S2-C5: 105.7
- O3-S2-O4: 122.6
- O3-S2-C5: 106.8
- O4-S2-C5: 106.7
- S2-C5-N6: 115.8
- S2-C5-C10: 121.2
- N6-C5-C10: 123.0
- C5-N6-C7: 116.3
- N6-C7-N8: 126.7
- C7-N8-C9: 115.9
- N8-C9-C10: 123.3
- C9-C10-S11: 120.8

NS(=O)(=O)c1ncnnc1NC(=O)Nc1cnsn1:

bond: length (Å)
- N1-S2: 1.610
- S2=O3: 1.419
- S2=O4: 1.428
- S2-C5: 1.794
- C5:N6: 1.306
- N6:C7: 1.346
- C7:N8: 1.318
- N8:N9: 1.331
- N9:C10: 1.332
- C10-N11: 1.366
- N11-C12: 1.408
- C12=O13: 1.211
- C12-N14: 1.358
- N14-C15: 1.390
- C15:C16: 1.428
- C16:N17: 1.320
- N17:S18: 1.625
- S18:N19: 1.627
- C10:C5: 1.423
- N19:C15: 1.319

angle: value (degrees)
- N1-S2-O3: 108.1
- N1-S2-O4: 107.4
- N1-S2-C5: 106.2
- O3-S2-O4: 122.1
- O3-S2-C5: 105.6
- O4-S2-C5: 106.4
- S2-C5-N6: 115.7
- S2-C5-C10: 123.1
- N6-C5-C10: 121.0
- C5-N6-C7: 116.0
- N6-C7-N8: 125.5
- C7-N8-N9: 118.5
- N8-N9-C10: 120.2
- N9-C10-N11: 120.0

NS(=O)(=O)c1ncoc1C(=O)Nc1cncnc1:

bond: length (Å)
- N1-S2: 1.615
- S2=O3: 1.432
- S2=O4: 1.417
- S2-C5: 1.759
- C5:N6: 1.385
- N6:C7: 1.290
- C7:O8: 1.340
- O8:C9: 1.362
- C9-C10: 1.497
- C10=O11: 1.214
- C10-N12: 1.354
- N12-C13: 1.400
- C13:C14: 1.395
- C14:N15: 1.327
- N15:C16: 1.335
- C16:N17: 1.329
- N17:C18: 1.336
- C9:C5: 1.366
- C18:C13: 1.395

angle: value (degrees)
- N1-S2-O3: 106.6
- N1-S2-O4: 107.6
- N1-S2-C5: 105.3
- O3-S2-O4: 121.6
- O3-S2-C5: 107.4
- O4-S2-C5: 107.2
- S2-C5-N6: 116.7
- S2-C5-C9: 133.3
- N6-C5-C9: 109.9
- C5-N6-C7: 103.5
- N6-C7-O8: 114.9
- C7-O8-C9: 105.4
- O8-C9-C10: 113.4
- O8-C9-C5: 106.3

NS(=O)(=O)c1ncoc1NCOCCC(F)(F)F:

bond: length (Å)
- N1-S2: 1.631
- S2=O3: 1.436
- S2=O4: 1.421
- S2-C5: 1.729
- C5:N6: 1.392
- N6:C7: 1.282
- C7:O8: 1.367
- O8:C9: 1.356
- C9-N10: 1.369
- N10-C11: 1.448
- C11-O12: 1.410
- O12-C13: 1.416
- C13-C14: 1.515
- C14-C15: 1.501
- C15-F16: 1.334
- C15-F17: 1.337
- C15-F18: 1.349
- C9:C5: 1.361

angle: value (degrees)
- N1-S2-O3: 107.7
- N1-S2-O4: 107.5
- N1-S2-C5: 104.4
- O3-S2-O4: 121.8
- O3-S2-C5: 104.6
- O4-S2-C5: 109.5
- S2-C5-N6: 123.9
- S2-C5-C9: 126.5
- N6-C5-C9: 109.6
- C5-N6-C7: 103.7
- N6-C7-O8: 114.9
- C7-O8-C9: 104.4
- O8-C9-N10: 117.7
- O8-C9-C5: 107.5

NS(=O)(=O)c1ncsc1B(O)O:

bond: length (Å)
- N1-S2: 1.622
- S2=O3: 1.419
- S2=O4: 1.434
- S2-C5: 1.768
- C5:N6: 1.367
- N6:C7: 1.306
- C7:S8: 1.706
- S8:C9: 1.721
- C9-B10: 1.577
- B10-O11: 1.343
- B10-O12: 1.363
- C9:C5: 1.375

angle: value (degrees)
- N1-S2-O3: 107.5
- N1-S2-O4: 106.1
- N1-S2-C5: 105.7
- O3-S2-O4: 121.2
- O3-S2-C5: 107.4
- O4-S2-C5: 108.1
- S2-C5-N6: 114.5
- S2-C5-C9: 127.2
- N6-C5-C9: 118.1
- C5-N6-C7: 109.1
- N6-C7-S8: 115.2
- C7-S8-C9: 90.9
- S8-C9-B10: 117.9
- S8-C9-C5: 106.7